**Electron affinities of radicals, calculated (gas phase, 298.15 K, ±2 kJ/mol)**

radical: anion | electron affinity (kJ/mol)
[C]#CCOc1cccc(Cc2ccccc2)c1: [C-]#CCOc1cccc(Cc2ccccc2)c1 | 341
[C]#CCOc1cccc(OC(C)=O)c1: [C-]#CCOc1cccc(OC(C)=O)c1 | 352
C#CCOc1cccc(OC([CH2])=O)c1: C#CCOc1cccc(OC([CH2-])=O)c1 | 216
[C]#CCOc1cccc(S(C)(=O)=O)c1: [C-]#CCOc1cccc(S(C)(=O)=O)c1 | 369
C#CCOc1cccc(S([CH2])(=O)=O)c1: C#CCOc1cccc(S([CH2-])(=O)=O)c1 | 226
[C]#Cc1cccc(OCBr)c1: [C-]#Cc1cccc(OCBr)c1 | 322